Vibrations (calculated, gas phase, harmonic)

C#C[C@@]12CCC[C@@H]1OCC[C@H](C(N)=O)CC2, C13H19NO2

Vibrational wavenumbers, cm⁻¹: 33, 44, 66, 108, 137, 149, 178, 191, 216, 238, 258, 263, 308, 356, 367, 394, 425, 451, 485, 492, 514, 538, 561, 612, 629, 637, 640, 644, 739, 765, 803, 831, 847, 860, 897, 915, 935, 954, 965, 996, 1007, 1025, 1052, 1070, 1081, 1094, 1108, 1143, 1148, 1151, 1165, 1207, 1221, 1234, 1262, 1277, 1285, 1297, 1301, 1318, 1341, 1343, 1350, 1362, 1380, 1385, 1391, 1400, 1422, 1433, 1480, 1483, 1488, 1494, 1498, 1504, 1514, 1628, 1766, 2154, 2995, 3030, 3041, 3045, 3048, 3051, 3063, 3068, 3070, 3079, 3093, 3097, 3102, 3106, 3117, 3126, 3458, 3601, 3739
Zero-point energy: 191.0 kcal/mol
Entropy at 298.15 K (vibrations below 60 cm^-1 counted as 60): 513.3 J/(mol K)
Rotational constants (GHz): 0.929, 0.386, 0.321

C#C[C@@]12CCC[C@H]1OCC[C@@H](C(N)=O)CC2, C13H19NO2

Vibrational wavenumbers, cm⁻¹: 27, 59, 84, 101, 134, 160, 172, 188, 223, 263, 286, 304, 315, 346, 372, 408, 443, 458, 463, 501, 558, 568, 596, 618, 628, 643, 654, 675, 700, 752, 782, 797, 830, 845, 892, 904, 923, 958, 974, 1015, 1030, 1042, 1052, 1065, 1086, 1113, 1125, 1130, 1150, 1163, 1176, 1207, 1231, 1254, 1266, 1275, 1287, 1298, 1312, 1326, 1337, 1342, 1358, 1362, 1371, 1378, 1398, 1416, 1422, 1433, 1479, 1491, 1496, 1502, 1509, 1515, 1519, 1635, 1753, 2162, 3007, 3012, 3032, 3042, 3045, 3053, 3068, 3074, 3077, 3078, 3084, 3106, 3114, 3116, 3120, 3130, 3460, 3572, 3713
Zero-point energy: 191.5 kcal/mol
Entropy at 298.15 K (vibrations below 60 cm^-1 counted as 60): 507.2 J/(mol K)
Rotational constants (GHz): 1.033, 0.375, 0.352

COc1nccc(S(=O)(=O)CC(C)=O)n1, C8H10N2O4S

Vibrational wavenumbers, cm⁻¹: 24, 60, 73, 87, 116, 130, 142, 181, 197, 233, 238, 269, 283, 307, 376, 386, 448, 465, 511, 536, 542, 582, 629, 676, 704, 777, 810, 831, 854, 865, 919, 1000, 1009, 1014, 1040, 1074, 1103, 1147, 1172, 1189, 1209, 1219, 1251, 1266, 1272, 1367, 1388, 1404, 1424, 1429, 1457, 1468, 1482, 1502, 1514, 1522, 1592, 1633, 1771, 3054, 3057, 3058, 3132, 3143, 3144, 3168, 3181, 3184, 3244
Zero-point energy: 116.6 kcal/mol
Entropy at 298.15 K (vibrations below 60 cm^-1 counted as 60): 508.5 J/(mol K)
Rotational constants (GHz): 0.710, 0.547, 0.361